**Reaction enthalpies from bond strengths (calculated, isolated molecules, 298.15 K, bond dissociation enthalpies in kcal/mol, ±0.6 kcal/mol)**

CC(=O)CSCc1ccccc1 + F (hydrogen fluoride) -> CC(=O)F + CSCc1ccccc1; broken C-C in CC(=O)CSCc1ccccc1 78.0, F-H in F (hydrogen fluoride) 136.3; formed C-F in CC(=O)F 121.7, C-H in CSCc1ccccc1 94.2; ΔH 214.3 - 215.9 = -1.6 kcal/mol